Computed bonds broken and formed (gas phase, 298.15 K, bond dissociation enthalpies in kJ/mol, from a machine-learned potential, ±2 kJ/mol)

CCNC(=O)C(N)Br + hydrogen fluoride, F → CCNF + NC(Br)C=O
Broken: N-C in CCNC(=O)C(N)Br 421, F-H in hydrogen fluoride, F 570
Formed: N-F in CCNF 296, C-H in NC(Br)C=O 388
ΔH = 991 - 684 = 307 kJ/mol

O=C(C=CC1CC1)Cc1ccc(F)cc1 + methane, C → Cc1ccc(F)cc1 + CC(=O)C=CC1CC1
Broken: C-C in O=C(C=CC1CC1)Cc1ccc(F)cc1 414, C-H in methane, C 438
Formed: C-C in Cc1ccc(F)cc1 434, C-H in CC(=O)C=CC1CC1 402
ΔH = 852 - 836 = 16 kJ/mol

N#CCCC=[N+]=[N-] + hydrogen sulfide, S → N#CCCS + diazomethane, C=[N+]=[N-]
Broken: C-C in N#CCCC=[N+]=[N-] 362, S-H in hydrogen sulfide, S 380
Formed: C-S in N#CCCS 315, C-H in diazomethane, C=[N+]=[N-] 411
ΔH = 742 - 726 = 16 kJ/mol